## Conformers, computed (gas phase, atoms numbered as in the SMILES, hydrogens last, ±0.1 kcal/mol)

### O[C@@H]1N[C@H]1Oc1ccccc1

| conformer | shape | relative energy (kcal/mol) |
| --- | --- | --- |
| 1 | H12-O1-C2-N3 7°; N3-C4-O5-C6 -82°; C4-O5-C6-C7 -171° | 0.00 |
| 2 | H12-O1-C2-N3 4°; N3-C4-O5-C6 158°; C4-O5-C6-C7 172° | 0.36 |

### O[C@@H]1N[C@@H]1S

| conformer | shape | relative energy (kcal/mol) |
| --- | --- | --- |
| 1 | H6-O1-C2-N3 67°; N3-C4-S5-H10 -156° | 0.00 |
| 2 | H6-O1-C2-N3 60°; N3-C4-S5-H10 59° | 0.01 |
| 3 | H6-O1-C2-N3 -89°; N3-C4-S5-H10 -74° | 0.77 |
| 4 | H6-O1-C2-N3 -88°; N3-C4-S5-H10 93° | 1.20 |

10
O[C@@H]1N[C@@H]1S conformer 1, 0.00 kcal/mol
O 1.522 -0.605 0.446
C 0.844 0.450 -0.123
N -0.084 1.256 0.662
C -0.612 0.367 -0.392
S -1.484 -1.097 0.141
H 0.871 -1.283 0.673
H 1.484 1.015 -0.785
H -0.200 0.830 1.577
H -1.062 0.883 -1.227
H -1.277 -1.816 -0.971

10
O[C@@H]1N[C@@H]1S conformer 2, 0.01 kcal/mol
O 0.561 0.709 -1.559
C 0.960 0.247 -0.322
N 0.592 -1.083 0.134
C 0.000 0.096 0.802
S -1.682 0.589 0.478
H -0.403 0.707 -1.586
H 1.980 0.535 -0.120
H -0.075 -1.481 -0.519
H 0.322 0.236 1.823
H -2.255 -0.554 0.869

10
O[C@@H]1N[C@@H]1S conformer 3, 0.77 kcal/mol
O -0.240 -1.364 0.483
C -0.239 -0.466 -0.578
N 0.959 0.317 -0.864
C -0.210 0.962 -0.226
S -0.196 1.497 1.473
H 0.067 -2.213 0.159
H -0.787 -0.802 -1.449
H 1.646 0.127 -0.141
H -0.718 1.672 -0.862
H -0.282 0.272 2.005

10
O[C@@H]1N[C@@H]1S conformer 4, 1.20 kcal/mol
O 1.361 -0.652 -0.788
C 0.044 -0.225 -0.878
N -0.323 1.102 -0.394
C -0.690 -0.101 0.389
S 0.178 -0.527 1.884
H 1.822 -0.376 -1.583
H -0.477 -0.543 -1.772
H 0.498 1.513 0.041
H -1.748 -0.313 0.406
H -0.665 0.122 2.695

### O[C@@H]1N[C@H]1S

| conformer | shape | relative energy (kcal/mol) |
| --- | --- | --- |
| 1 | H6-O1-C2-N3 7°; N3-C4-S5-H10 -78° | 0.00 |
| 2 | H6-O1-C2-N3 6°; N3-C4-S5-H10 132° | 1.29 |
| 3 | H6-O1-C2-N3 159°; N3-C4-S5-H10 -78° | 2.26 |
| 4 | H6-O1-C2-N3 -91°; N3-C4-S5-H10 23° | 3.07 |
| 5 | H6-O1-C2-N3 159°; N3-C4-S5-H10 71° | 4.10 |

10
O[C@@H]1N[C@H]1S conformer 1, 0.00 kcal/mol
O 0.049 -1.585 1.352
C 0.132 -0.881 0.167
N 1.007 0.268 0.160
C -0.451 0.470 0.009
S -1.148 0.876 -1.572
H 0.533 -1.077 2.009
H 0.122 -1.539 -0.690
H 1.474 0.371 -0.734
H -0.919 0.929 0.868
H -0.798 2.168 -1.568

10
O[C@@H]1N[C@H]1S conformer 2, 1.29 kcal/mol
O -1.316 -1.445 0.079
C -0.702 -0.229 -0.150
N 0.333 -0.216 -1.155
C 0.696 0.033 0.259
S 1.208 1.683 0.704
H -0.837 -2.096 -0.442
H -1.403 0.593 -0.102
H 0.327 0.650 -1.682
H 1.262 -0.773 0.702
H 0.433 1.800 1.788

10
O[C@@H]1N[C@H]1S conformer 3, 2.26 kcal/mol
O -0.905 -1.838 0.082
C 0.031 -0.826 0.226
N -0.391 0.223 1.112
C -0.226 0.527 -0.320
S 1.176 1.447 -0.908
H -0.718 -2.303 -0.737
H 1.062 -1.156 0.287
H 0.400 0.575 1.638
H -1.160 0.694 -0.835
H 0.731 2.656 -0.545

10
O[C@@H]1N[C@H]1S conformer 4, 3.07 kcal/mol
O 0.191 -1.839 -0.019
C -0.352 -0.568 0.102
N -0.178 0.386 -0.997
C 0.606 0.530 0.240
S 0.344 1.987 1.235
H -0.468 -2.415 -0.412
H -1.313 -0.514 0.597
H 0.402 -0.036 -1.715
H 1.650 0.244 0.213
H -0.881 2.224 0.756

### O[C@@H]1N[C@@H]1c1ccc(F)cc1

| conformer | shape | relative energy (kcal/mol) |
| --- | --- | --- |
| 1 | H12-O1-C2-N3 44°; N3-C4-C5-C6 -177° | 0.00 |
| 2 | H12-O1-C2-N3 75°; N3-C4-C5-C6 35° | 3.43 |
| 3 | H12-O1-C2-N3 74°; N3-C4-C5-C6 -170° | 3.54 |
| 4 | H12-O1-C2-N3 -88°; N3-C4-C5-C6 49° | 4.05 |

19
O[C@@H]1N[C@@H]1c1ccc(F)cc1 conformer 1, 0.00 kcal/mol
O -1.786 -2.067 -0.019
C -2.177 -0.964 -0.745
N -1.450 -0.650 -1.957
C -1.377 0.287 -0.816
C -0.069 0.391 -0.119
C 0.042 1.218 1.001
C 1.233 1.308 1.707
C 2.313 0.556 1.276
F 3.468 0.635 1.958
C 2.243 -0.267 0.169
C 1.040 -0.345 -0.529
H -0.825 -2.065 0.040
H -3.254 -0.889 -0.748
H -2.057 -0.303 -2.688
H -1.936 1.213 -0.886
H -0.814 1.795 1.325
H 1.334 1.941 2.575
H 3.113 -0.828 -0.138
H 0.959 -0.967 -1.408

19
O[C@@H]1N[C@@H]1c1ccc(F)cc1 conformer 2, 3.43 kcal/mol
O -0.302 2.060 1.666
C 1.011 1.983 1.230
N 1.344 2.303 -0.153
C 1.438 0.901 0.315
C 0.435 -0.116 -0.109
C -0.135 -0.098 -1.381
C -1.061 -1.062 -1.764
C -1.410 -2.041 -0.852
F -2.305 -2.972 -1.213
C -0.869 -2.092 0.420
C 0.057 -1.122 0.784
H -0.786 1.301 1.325
H 1.688 2.388 1.967
H 0.472 2.434 -0.658
H 2.457 0.541 0.381
H 0.156 0.669 -2.087
H -1.507 -1.062 -2.748
H -1.174 -2.873 1.101
H 0.491 -1.144 1.775

19
O[C@@H]1N[C@@H]1c1ccc(F)cc1 conformer 3, 3.54 kcal/mol
O -1.889 1.656 0.940
C -2.406 0.385 0.750
N -2.024 -0.704 1.639
C -1.545 -0.712 0.241
C -0.132 -0.417 -0.126
C 0.181 -0.247 -1.479
C 1.475 0.039 -1.888
C 2.462 0.154 -0.922
F 3.717 0.425 -1.310
C 2.195 -0.005 0.422
C 0.890 -0.293 0.813
H -0.969 1.662 0.658
H -3.456 0.427 0.503
H -1.298 -0.365 2.261
H -2.006 -1.485 -0.362
H -0.602 -0.341 -2.219
H 1.726 0.173 -2.929
H 2.994 0.087 1.143
H 0.686 -0.439 1.865

19
O[C@@H]1N[C@@H]1c1ccc(F)cc1 conformer 4, 4.05 kcal/mol
O 2.046 0.917 -1.242
C 2.193 -0.456 -1.086
N 1.280 -1.354 -1.790
C 1.142 -1.146 -0.324
C -0.021 -0.393 0.222
C -1.317 -0.706 -0.184
C -2.415 -0.040 0.351
C -2.189 0.939 1.300
F -3.242 1.590 1.822
C -0.918 1.278 1.727
C 0.166 0.603 1.179
H 2.555 1.184 -2.010
H 3.217 -0.800 -1.035
H 0.585 -0.770 -2.247
H 1.433 -2.019 0.247
H -1.472 -1.479 -0.925
H -3.424 -0.270 0.046
H -0.790 2.058 2.462
H 1.169 0.865 1.485